Computed conformers (gas phase, atoms numbered as in the SMILES, hydrogens last, from a machine-learned potential, ±0.1 kcal/mol)

CN(C)[C@@H]1C[C@H]2CCCC[C@]21S(N)(=O)=O

{"conformer": "1", "shape": "C1-N2-C4-C5 -178°; C10-C11-S12-N13 170°; C11-S12-N13-H34 77°; hydrogen bond N13-H···N2 2.12 Å", "delta_e_kcal_per_mol": 0.00}
{"conformer": "2", "shape": "C1-N2-C4-C5 -56°; C10-C11-S12-N13 177°; C11-S12-N13-H34 -77°; hydrogen bond N13-H···N2 2.27 Å", "delta_e_kcal_per_mol": 0.05}
{"conformer": "3", "shape": "C1-N2-C4-C5 -45°; C10-C11-S12-N13 71°; C11-S12-N13-H34 85°", "delta_e_kcal_per_mol": 1.03}
{"conformer": "4", "shape": "C1-N2-C4-C5 -165°; C10-C11-S12-N13 76°; C11-S12-N13-H34 -73°; hydrogen bond N13-H···N2 2.15 Å", "delta_e_kcal_per_mol": 1.67}

CN(C)[C@H]1C[C@H]2CCCC[C@H]2C1

{"conformer": "1", "shape": "C1-N2-C4-C5 65°; C5 on C6 equatorial; C12 on C11 axial", "delta_e_kcal_per_mol": 0.00}
{"conformer": "2", "shape": "C1-N2-C4-C5 -58°; C5 on C6 equatorial; C12 on C11 axial", "delta_e_kcal_per_mol": 1.76}
{"conformer": "3", "shape": "C1-N2-C4-C5 -69°; C5 on C6 equatorial; C12 on C11 axial", "delta_e_kcal_per_mol": 1.80}
{"conformer": "4", "shape": "C1-N2-C4-C5 62°", "delta_e_kcal_per_mol": 2.96}
{"conformer": "5", "shape": "C1-N2-C4-C5 -177°", "delta_e_kcal_per_mol": 3.38}

CN(C)[C@@H]1C[C@@H]2CCCC[C@@H]2C[C@@H]1S

{"conformer": "1", "shape": "C1-N2-C4-C5 -65°; C12-C13-S14-H37 -121°", "delta_e_kcal_per_mol": 0.00}
{"conformer": "2", "shape": "C1-N2-C4-C5 -172°; C12-C13-S14-H37 -149°", "delta_e_kcal_per_mol": 1.10}
{"conformer": "3", "shape": "C1-N2-C4-C5 -94°; C12-C13-S14-H37 178°", "delta_e_kcal_per_mol": 2.18}
{"conformer": "4", "shape": "C1-N2-C4-C5 52°; C12-C13-S14-H37 60°", "delta_e_kcal_per_mol": 2.20}
{"conformer": "5", "shape": "C1-N2-C4-C5 75°; C12-C13-S14-H37 62°", "delta_e_kcal_per_mol": 2.37}

CN(C)[C@@H]1C[C@@H]2CCCC[C@H]2C[C@H]1S

{"conformer": "1", "shape": "C1-N2-C4-C5 -75°; C12-C13-S14-H37 159°; N2 on C4 equatorial; C7 on C6 equatorial; C10 on C11 equatorial; S14 on C13 equatorial; C5 on C6 equatorial; C12 on C11 equatorial", "delta_e_kcal_per_mol": 0.00}
{"conformer": "2", "shape": "C1-N2-C4-C5 -71°; C12-C13-S14-H37 -39°; N2 on C4 equatorial; C7 on C6 equatorial; C10 on C11 equatorial; S14 on C13 equatorial; C5 on C6 equatorial; C12 on C11 equatorial", "delta_e_kcal_per_mol": 1.03}
{"conformer": "3", "shape": "C1-N2-C4-C5 81°; C12-C13-S14-H37 -47°; N2 on C4 equatorial; C7 on C6 equatorial; C10 on C11 equatorial; S14 on C13 equatorial; C5 on C6 equatorial; C12 on C11 equatorial", "delta_e_kcal_per_mol": 3.01}
{"conformer": "4", "shape": "C1-N2-C4-C5 80°; C12-C13-S14-H37 -168°; N2 on C4 equatorial; C7 on C6 equatorial; C10 on C11 equatorial; S14 on C13 equatorial; C5 on C6 equatorial; C12 on C11 equatorial", "delta_e_kcal_per_mol": 3.65}
{"conformer": "5", "shape": "C1-N2-C4-C5 -74°; C12-C13-S14-H37 158°", "delta_e_kcal_per_mol": 6.41}